Proton affinities, computed (gas phase, 298.15 K, machine-learned potential, ±2 kJ/mol):

CCC1CCC(C(=O)OC)CC1[N+](=O)[O-]:

ion formed: atom; proton affinity (kJ/mol)
- CCC1CCC(C(=[OH+])OC)CC1[N+](=O)[O-]: O; 848.4
- CCC1CCC(C(=O)[OH+]C)CC1[N+](=O)[O-]: O; 753.1

CCC1CCC(C=O)C(N(C)C)C1:

- CCC1CCC(C=O)C([NH+](C)C)C1: N; 996.9

CCC1CCC(C=O)CC1Br:

- CCC1CCC(C=[OH+])CC1Br: O; 802.1